Computed proton affinities (gas phase, 298.15 K, from a machine-learned potential, ±2 kJ/mol):

NCc1cccc(OCC2CC2)c1:

| ion formed | atom | proton affinity (kJ/mol) |
| --- | --- | --- |
| [NH3+]Cc1cccc(OCC2CC2)c1 | N | 935 |
| NCc1cccc([OH+]CC2CC2)c1 | O | 837 |

NCc1cccc(OCC=O)c1:

| ion formed | atom | proton affinity (kJ/mol) |
| --- | --- | --- |
| [NH3+]Cc1cccc(OCC=O)c1 | N | 936 |
| NCc1cccc([OH+]CC=O)c1 | O | 820 |

NCc1cccc(OCF)c1:

| ion formed | atom | proton affinity (kJ/mol) |
| --- | --- | --- |
| [NH3+]Cc1cccc(OCF)c1 | N | 923 |
| NCc1cccc([OH+]CF)c1 | O | 770 |

Nc1cccc(OCBr)c1:

| ion formed | atom | proton affinity (kJ/mol) |
| --- | --- | --- |
| [NH3+]c1cccc(OCBr)c1 | N | 876 |
| Nc1cccc([OH+]CBr)c1 | O | 770 |

Nc1cccc(OCC(=O)O)c1:

| ion formed | atom | proton affinity (kJ/mol) |
| --- | --- | --- |
| [NH3+]c1cccc(OCC(=O)O)c1 | N | 889 |
| Nc1cccc(OCC(O)=[OH+])c1 | O | 826 |
| Nc1cccc([OH+]CC(=O)O)c1 | O | 821 |
| Nc1cccc(OCC(=O)[OH2+])c1 | O | 758 |

Nc1cccc(OCCO)c1:

| ion formed | atom | proton affinity (kJ/mol) |
| --- | --- | --- |
| [NH3+]c1cccc(OCCO)c1 | N | 891 |
| Nc1cccc([OH+]CCO)c1 | O | 837 |
| Nc1cccc(OCC[OH2+])c1 | O | 813 |

Nc1cccc(OCCc2ccccc2)c1:

| ion formed | atom | proton affinity (kJ/mol) |
| --- | --- | --- |
| [NH3+]c1cccc(OCCc2ccccc2)c1 | N | 916 |
| Nc1cccc([OH+]CCc2ccccc2)c1 | O | 850 |

Nc1cccc(OCCl)c1:

| ion formed | atom | proton affinity (kJ/mol) |
| --- | --- | --- |
| [NH3+]c1cccc(OCCl)c1 | N | 877 |
| Nc1cccc([OH+]CCl)c1 | O | 770 |